Calculated effects of one substituent (isolated molecules, 298.15 K, from a machine-learned potential, ±2 kJ/mol):

**Deprotonation enthalpy**

substituent	molecule	product	deprotonation enthalpy (kJ/mol)
formyl	NC(=O)CNC(=O)NCC=O	NC(=O)CNC(=O)N[CH-]C=O	1397
acetyl	CC(=O)CNC(=O)NCC(N)=O	CC(=O)[CH-]NC(=O)NCC(N)=O	1412
nitro	NC(=O)CNC(=O)NC[N+](=O)[O-]	NC(=O)CNC(=O)N[CH-][N+](=O)[O-]	1419
methylsulfonyl	CS(=O)(=O)CNC(=O)NCC(N)=O	CS(=O)(=O)[CH-]NC(=O)NCC(N)=O	1452
cyano	N#CCNC(=O)NCC(N)=O	N#C[CH-]NC(=O)NCC(N)=O	1454
carboxy	NC(=O)CNC(=O)NCC(=O)O	NC(=O)CNC(=O)N[CH-]C(=O)O	1455
methoxycarbonyl	COC(=O)CNC(=O)NCC(N)=O	COC(=O)[CH-]NC(=O)NCC(N)=O	1468
carbamoyl	NC(=O)CNC(=O)NCC(N)=O	NC(=O)[CH-]NC(=O)NCC(N)=O	1482

**Proton affinity**

substituent	molecule	product	proton affinity (kJ/mol)
nitro	CC(C)CC(=O)OC[N+](=O)[O-]	CC(C)CC(=[OH+])OC[N+](=O)[O-]	785
fluoro	CC(C)CC(=O)OCF	CC(C)CC(=[OH+])OCF	808
H	COC(=O)CC(C)C	COC(=[OH+])CC(C)C	839
ethyl	CCCOC(=O)CC(C)C	CCCOC(=[OH+])CC(C)C	854
isopropyl	CC(C)COC(=O)CC(C)C	CC(C)COC(=[OH+])CC(C)C	855
tert-butyl	CC(C)CC(=O)OCC(C)(C)C	CC(C)CC(=[OH+])OCC(C)(C)C	857
cyclopropyl	CC(C)CC(=O)OCC1CC1	CC(C)CC(=[OH+])OCC1CC1	858
methoxy	COCOC(=O)CC(C)C	COCOC(=[OH+])CC(C)C	860

substituent	molecule	product	proton affinity (kJ/mol)
difluoromethyl	O=C(O)C(=O)CC(F)F	O=C([OH2+])C(=O)CC(F)F	683
bromo	O=C(O)C(=O)CBr	O=C([OH2+])C(=O)CBr	687
4-nitrophenyl	O=C(O)C(=O)Cc1ccc([N+](=O)[O-])cc1	O=C([OH2+])C(=O)Cc1ccc([N+](=O)[O-])cc1	688
4-(trifluoromethyl)phenyl	O=C(O)C(=O)Cc1ccc(C(F)(F)F)cc1	O=C([OH2+])C(=O)Cc1ccc(C(F)(F)F)cc1	698
propynyl	CC#CCC(=O)C(=O)O	CC#CCC(=O)C(=O)[OH2+]	703
cyclopropyl	O=C(O)C(=O)CC1CC1	O=C([OH2+])C(=O)CC1CC1	711
acetyl	CC(=O)CC(=O)C(=O)O	CC(=O)CC(=O)C(=O)[OH2+]	712
carboxymethyl	O=C(O)CCC(=O)C(=O)O	O=C(O)CCC(=O)C(=O)[OH2+]	731